Bond dissociation enthalpy by substituent, calculated (isolated molecules, 298.15 K, ±3 kJ/mol):

substituent,molecule,product,bond dissociation enthalpy (kJ/mol)
acetoxy,CC(=O)Oc1ncc(Cc2ccccc2)cn1,CC(=O)Oc1n[c]c(Cc2ccccc2)cn1 + [H],449
methyl,Cc1ncc(Cc2ccccc2)cn1,Cc1n[c]c(Cc2ccccc2)cn1 + [H],442
ethynyl,C#Cc1ncc(Cc2ccccc2)cn1,C#Cc1n[c]c(Cc2ccccc2)cn1 + [H],446
dimethylamino,CN(C)c1ncc(Cc2ccccc2)cn1,CN(C)c1n[c]c(Cc2ccccc2)cn1 + [H],442
fluoro,Fc1ncc(Cc2ccccc2)cn1,Fc1n[c]c(Cc2ccccc2)cn1 + [H],452
aminomethyl,NCc1ncc(Cc2ccccc2)cn1,NCc1n[c]c(Cc2ccccc2)cn1 + [H],444
isopropyl,CC(C)c1ncc(Cc2ccccc2)cn1,CC(C)c1n[c]c(Cc2ccccc2)cn1 + [H],442
methoxycarbonyl,COC(=O)c1ncc(Cc2ccccc2)cn1,COC(=O)c1n[c]c(Cc2ccccc2)cn1 + [H],445
hydroxy,Oc1ncc(Cc2ccccc2)cn1,Oc1n[c]c(Cc2ccccc2)cn1 + [H],447
bromo,Brc1ncc(Cc2ccccc2)cn1,Brc1n[c]c(Cc2ccccc2)cn1 + [H],449
hydroxymethyl,OCc1ncc(Cc2ccccc2)cn1,OCc1n[c]c(Cc2ccccc2)cn1 + [H],446
mercapto,Sc1ncc(Cc2ccccc2)cn1,Sc1n[c]c(Cc2ccccc2)cn1 + [H],445